# Isomers of C10H18 (calculated, gas phase, 298.15 K, ±0.009 eV)

isomer: ΔH relative to the lowest isomer listed (eV)
- C=C(C)[C@@H]1CC[C@@H](CC)C1: 0.008
- C=C(C)[C@@H]1CC[C@H](CC)C1: 0.000